# Bonds broken and formed (calculated, gas phase, 298.15 K, bond dissociation enthalpies in kJ/mol, ±1.9 kJ/mol)

C#CCCC(C)O + S → C#CCCC(O)CS + [H][H]; broken C-H in C#CCCC(C)O 427, S-H in S 380; formed C-S in C#CCCC(O)CS 318, H-H in [H][H] 435; ΔH 807 - 753 = 54 kJ/mol

C=NOC(C)=O + ClCl → C=NOC(=O)CCl + Cl; broken C-H in C=NOC(C)=O 413, Cl-Cl in ClCl 242; formed C-Cl in C=NOC(=O)CCl 319, H-Cl in Cl 431; ΔH 655 - 750 = -95 kJ/mol